Reaction energies (calculated, gas phase, 298.15 K, ±3 kJ/mol)

| reaction | heat of reaction (kJ/mol) | ΔG (kJ/mol) |
| --- | --- | --- |
| C=CC1CCCC(N)O1 + O → CC(O)C1CCCC(N)O1 | -62.7 | -15.0 |
| CN(C)c1ccc2nc(S(C)(=O)=O)[nH]c2c1 + ClCl → CN(C)c1ccc2nc(S(=O)(=O)CCl)[nH]c2c1 + Cl | -96.1 | -92.5 |
| CC(=O)NCCCCCC1CC1 + ClCl → O=C(CCl)NCCCCCC1CC1 + Cl | -111.0 | -108.0 |
| CC(=O)OC=NN + C → CC + NN=COC=O | 44.3 | 43.0 |